Computed geometry (gas phase, Å, at the energy minimum):

C[C@@H](OC1CCCCC1)N(C)C, C10H21NO:

Rotational constants (GHz): 1.761, 0.476, 0.457

33
C[C@@H](OC1CCCCC1)N(C)C C10H21NO
C -2.2708 -0.7525 1.9268
C -1.5326 -0.2331 0.7058
O -0.1717 -0.5164 0.9284
C 0.7239 0.1863 0.0698
C 1.0628 1.5539 0.6456
C 2.0999 2.2674 -0.2177
C 3.3578 1.4186 -0.3697
C 3.0195 0.0422 -0.9328
C 1.9719 -0.6629 -0.0763
N -1.9531 -0.7891 -0.5725
C -1.9687 -2.2407 -0.5962
C -3.2106 -0.2391 -1.0334
H -1.9787 -0.1768 2.8023
H -3.3494 -0.6685 1.7972
H -2.0151 -1.7951 2.1041
H -1.6869 0.8491 0.6200
H 0.2518 0.3000 -0.9117
H 0.1590 2.1599 0.7370
H 1.4575 1.4056 1.6546
H 2.3442 3.2380 0.2160
H 1.6764 2.4612 -1.2079
H 4.0804 1.9235 -1.0125
H 3.8300 1.3002 0.6100
H 3.9181 -0.5719 -1.0038
H 2.6347 0.1574 -1.9506
H 1.6994 -1.6272 -0.5068
H 2.3730 -0.8544 0.9230
H -2.0505 -2.5785 -1.6286
H -2.8076 -2.6706 -0.0315
H -1.0370 -2.6174 -0.1801
H -3.1618 0.8494 -1.0303
H -3.3933 -0.5697 -2.0551
H -4.0722 -0.5485 -0.4230

C[C@@H](O[C@@H]1CCCC[C@@H]1C(N)=O)c1ccccn1, C14H20N2O2:

Rotational constants (GHz): 0.743, 0.254, 0.246

38
C[C@@H](O[C@@H]1CCCC[C@@H]1C(N)=O)c1ccccn1 C14H20N2O2
C 1.9415 -2.2063 1.5235
C 1.4581 -1.1711 0.5236
O 0.0466 -1.0876 0.6458
C -0.6520 -0.8420 -0.5756
C -0.4371 0.5496 -1.1525
C -1.1549 0.6618 -2.4969
C -2.6387 0.3404 -2.3620
C -2.8558 -1.0236 -1.7128
C -2.1399 -1.1327 -0.3655
C -2.8425 -0.2616 0.6829
N -2.1870 -0.1122 1.8591
O -3.9437 0.2231 0.4902
C 2.1450 0.1538 0.7764
C 1.5458 1.1708 1.5149
C 2.2613 2.3377 1.7422
C 3.5469 2.4465 1.2288
C 4.0588 1.3759 0.5073
N 3.3820 0.2477 0.2796
H 1.5043 -3.1772 1.3004
H 3.0265 -2.2792 1.4842
H 1.6467 -1.9101 2.5301
H 1.7212 -1.4892 -0.4896
H -0.2906 -1.5737 -1.3110
H 0.6287 0.7431 -1.2789
H -0.8236 1.2948 -0.4515
H -1.0167 1.6632 -2.9053
H -0.6918 -0.0343 -3.2034
H -3.1265 1.1009 -1.7509
H -3.1173 0.3599 -3.3420
H -3.9182 -1.2054 -1.5678
H -2.4685 -1.8070 -2.3702
H -2.2195 -2.1581 0.0079
H -2.6579 0.3744 2.5995
H -1.2840 -0.5322 1.9902
H 0.5362 1.0513 1.8787
H 1.8217 3.1485 2.3058
H 4.1395 3.3370 1.3771
H 5.0553 1.4228 0.0876

C[C@@H](O[C@@H]1CCCCCS1)S(C)(=O)=O, C9H18O3S2:

Rotational constants (GHz): 1.129, 0.298, 0.280

32
C[C@@H](O[C@@H]1CCCCCS1)S(C)(=O)=O C9H18O3S2
C 0.5417 1.0608 3.2428
C 0.4463 0.0358 2.1379
O 0.6135 0.6663 0.8933
C -0.1343 0.1000 -0.1718
C 0.5181 0.5521 -1.4571
C -0.1385 0.0375 -2.7383
C -1.4999 0.6649 -3.0599
C -2.7192 -0.0928 -2.5358
C -2.6255 -0.5639 -1.0862
S -1.8714 0.6287 0.0467
S 1.6953 -1.2628 2.2964
C 3.2271 -0.3943 2.1525
O 1.5724 -2.1185 1.1481
O 1.5928 -1.8158 3.6165
H -0.3215 1.7199 3.1801
H 0.5563 0.5740 4.2149
H 1.4398 1.6640 3.1230
H -0.4991 -0.5139 2.1872
H -0.1188 -0.9903 -0.1050
H 1.5519 0.1997 -1.4156
H 0.5413 1.6438 -1.4667
H 0.5490 0.2613 -3.5545
H -0.2173 -1.0535 -2.7051
H -1.6091 0.7520 -4.1419
H -1.5155 1.6823 -2.6658
H -2.8955 -0.9756 -3.1566
H -3.5956 0.5474 -2.6477
H -2.0439 -1.4836 -1.0065
H -3.6168 -0.7824 -0.6927
H 3.9933 -1.1645 2.1068
H 3.3718 0.2342 3.0257
H 3.2109 0.1872 1.2353